# Calculated heats of reaction (gas phase, 298.15 K, machine-learned potential, ±0.05 eV)

| reaction | reaction enthalpy (eV) | Gibbs energy of reaction (eV) | log10 K |
| --- | --- | --- | --- |
| O=C(O)C(=Nc1ncsn1)c1cc2c(cc1[N+](=O)[O-])CC2C(F)F + ClCl → O=C(O)C(=Nc1ncsn1)c1c([N+](=O)[O-])cc2c(c1Cl)C(C(F)F)C2 + Cl | -0.897 | -0.896 | 15.1 |
| O=C(O)C(=Nc1ncsn1)c1cc2c(cc1[N+](=O)[O-])CC2C(F)F + O[N+](=O)[O-] → O=C(O)C(=Nc1ncsn1)c1c([N+](=O)[O-])cc2c(c1[N+](=O)[O-])C(C(F)F)C2 + O | -0.947 | -0.877 | 14.8 |
| O=C(O)C(=Nc1ncsn1)c1cc2c(cc1[N+](=O)[O-])CC2C(F)F + CO → COC(=O)C(=Nc1ncsn1)c1cc2c(cc1[N+](=O)[O-])CC2C(F)F + O | -0.087 | -0.043 | 0.7 |
| O=C(O)C(=Nc1ncsn1)c1cc2c(cc1[N+](=O)[O-])CC2C(F)F + C → Cc1cc2c(cc1[N+](=O)[O-])CC2C(F)F + O=C(O)C=Nc1ncsn1 | 0.233 | 0.063 | -1.1 |
| O=C(O)C(=Nc1ncsn1)c1cc2c(cc1[N+](=O)[O-])CC2C(F)F + [H][H] → O=C(O)C(Nc1ncsn1)c1cc2c(cc1[N+](=O)[O-])CC2C(F)F | -1.262 | -0.886 | 15.0 |
| O=C(O)C(=Nc1ncsn1)c1cc2c(cc1[N+](=O)[O-])CC2C(F)F + ClCl → O=C(O)C(=Nc1ncsn1)c1cc2c(c(Cl)c1[N+](=O)[O-])CC2C(F)F + Cl | -0.981 | -0.969 | 16.4 |
| O=C(O)C(=Nc1ncsn1)c1cc2c(cc1[N+](=O)[O-])CC2C(F)F + O[N+](=O)[O-] → O=C(O)C(=Nc1ncsn1)c1cc2c(c([N+](=O)[O-])c1[N+](=O)[O-])CC2C(F)F + O | -0.631 | -0.571 | 9.6 |
| O=C(O)C(=Nc1ncsn1)c1cc2c(cc1[N+](=O)[O-])CC2C(F)F + CN → CNC(=O)C(=Nc1ncsn1)c1cc2c(cc1[N+](=O)[O-])CC2C(F)F + O | -0.480 | -0.464 | 7.9 |
| O=C(O)C(=O)c1ccc2cc[nH]c2c1Cl + C → CC(=O)c1ccc2cc[nH]c2c1Cl + O=CO | 0.078 | -0.024 | 0.4 |
| O=C(O)C(=O)c1ccc2cc[nH]c2c1Cl → O=Cc1ccc2cc[nH]c2c1Cl + O=C=O | -0.490 | -0.976 | 16.5 |
| O=C(O)C(=O)c1ccc2cc[nH]c2c1Cl + O[N+](=O)[O-] → O=C(O)C(=O)c1ccc2cc([N+](=O)[O-])[nH]c2c1Cl + O | -1.166 | -1.100 | 18.6 |
| O=C(O)C(=O)c1ccc2cc[nH]c2c1Cl + O[N+](=O)[O-] → O=C(O)C(=O)c1cc([N+](=O)[O-])c2cc[nH]c2c1Cl + O | -1.214 | -1.155 | 19.5 |
| O=C(O)C(=O)c1ccc2cc[nH]c2c1Cl + CN → CN=C(C(=O)O)c1ccc2cc[nH]c2c1Cl + O | -0.333 | -0.281 | 4.7 |
| O=C(O)C(=O)c1ccc2cc[nH]c2c1Cl + CN → CNC(=O)C(=O)c1ccc2cc[nH]c2c1Cl + O | -0.457 | -0.438 | 7.4 |
| O=C(O)C(=O)c1ccc2cc[nH]c2c1Cl + ClCl → O=C(O)C(=O)c1ccc2cc(Cl)[nH]c2c1Cl + Cl | -1.168 | -1.145 | 19.4 |
| O=C(O)C(=O)c1ccc2cc[nH]c2c1Cl + CO → COC(O)(C(=O)O)c1ccc2cc[nH]c2c1Cl | -0.410 | 0.156 | -2.6 |
| O=C(O)C(C#Cc1cc2[nH]cnc2nn1)c1cccnc1 + ClCl → O=C(O)C(C#Cc1cc2[nH]cnc2nn1)c1cncc(Cl)c1 + Cl | -1.222 | -1.184 | 20.0 |
| O=C(O)C(C#Cc1cc2[nH]cnc2nn1)c1cccnc1 + CN → CNC(=O)C(C#Cc1cc2[nH]cnc2nn1)c1cccnc1 + O | -0.506 | -0.461 | 7.8 |
| O=C(O)C(C#Cc1cc2[nH]cnc2nn1)c1cccnc1 + C → Cc1cccnc1 + O=C(O)CC#Cc1cc2[nH]cnc2nn1 | 0.055 | -0.105 | 1.8 |
| O=C(O)C(C#Cc1cc2[nH]cnc2nn1)c1cccnc1 + ClCl → O=C(O)C(Cl)(C#Cc1cc2[nH]cnc2nn1)c1cccnc1 + Cl | -0.979 | -0.937 | 15.8 |
| O=C(O)C(C#Cc1cc2[nH]cnc2nn1)c1cccnc1 + CO → COC(=O)C(C#Cc1cc2[nH]cnc2nn1)c1cccnc1 + O | -0.241 | -0.187 | 3.2 |
| O=C(O)C(C#Cc1cc2[nH]cnc2nn1)c1cccnc1 + [H][H] → O=C(O)C(C=Cc1cc2[nH]cnc2nn1)c1cccnc1 | -1.931 | -1.539 | 26.0 |
| O=C(O)C(C#Cc1cc2[nH]cnc2nn1)c1cccnc1 + O[N+](=O)[O-] → O=C(O)C(C#Cc1cc2[nH]cnc2nn1)c1cncc([N+](=O)[O-])c1 + O | -1.199 | -1.119 | 18.9 |
| O=C(O)C(C#Cc1cc2[nH]cnc2nn1)c1cccnc1 + C → C#CC(C(=O)O)c1cccnc1 + Cc1cc2[nH]cnc2nn1 | 0.242 | 0.093 | -1.6 |